# Bond dissociation enthalpies (computed, gas phase, 298.15 K, some bonds left out, ±0.02 eV)

## CC(=O)OCC(C)CS

{"bond": "C-H", "radicals_formed": "[CH2]C(CS)COC(C)=O + hydrogen atom, [H]", "bond_dissociation_enthalpy_ev": 4.426}
{"bond": "C-O", "radicals_formed": "acetyl radical, C[C]=O + CC(C[O])CS", "bond_dissociation_enthalpy_ev": 4.328}
{"bond": "C-H", "radicals_formed": "[CH2]C(=O)OCC(C)CS + hydrogen atom, [H]", "bond_dissociation_enthalpy_ev": 4.271}
{"bond": "C-H", "radicals_formed": "CC(=O)O[CH]C(C)CS + hydrogen atom, [H]", "bond_dissociation_enthalpy_ev": 4.269}
{"bond": "C-H", "radicals_formed": "C[C](CS)COC(C)=O + hydrogen atom, [H]", "bond_dissociation_enthalpy_ev": 4.188}
{"bond": "C-H", "radicals_formed": "CC(=O)OCC(C)[CH]S + hydrogen atom, [H]", "bond_dissociation_enthalpy_ev": 4.102}
{"bond": "C-C", "radicals_formed": "methyl radical, [CH3] + CC(CS)CO[C]=O", "bond_dissociation_enthalpy_ev": 4.088}
{"bond": "C-O", "radicals_formed": "CC([O])=O + [CH2]C(C)CS", "bond_dissociation_enthalpy_ev": 3.900}
{"bond": "C-C", "radicals_formed": "CC(=O)OC[CH]CS + methyl radical, [CH3]", "bond_dissociation_enthalpy_ev": 3.856}
{"bond": "C-C", "radicals_formed": "[CH2]OC(C)=O + C[CH]CS", "bond_dissociation_enthalpy_ev": 3.794}
{"bond": "S-H", "radicals_formed": "CC(=O)OCC(C)C[S] + hydrogen atom, [H]", "bond_dissociation_enthalpy_ev": 3.764}
{"bond": "C-C", "radicals_formed": "C[CH]COC(C)=O + [CH2]S", "bond_dissociation_enthalpy_ev": 3.603}
{"bond": "C-S", "radicals_formed": "[CH2]C(C)COC(C)=O + sulfanyl radical, [SH]", "bond_dissociation_enthalpy_ev": 3.266}

## C=CC(NC=CF)OC(C)=O

{"bond": "C-F", "radicals_formed": "[CH]=CNC(C=C)OC(C)=O + fluorine atom, [F]", "bond_dissociation_enthalpy_ev": 5.376}
{"bond": "C-H", "radicals_formed": "C=CC(NC=[C]F)OC(C)=O + hydrogen atom, [H]", "bond_dissociation_enthalpy_ev": 5.034}
{"bond": "C-H", "radicals_formed": "[CH]=CC(NC=CF)OC(C)=O + hydrogen atom, [H]", "bond_dissociation_enthalpy_ev": 4.856}
{"bond": "C-H", "radicals_formed": "C=[C]C(NC=CF)OC(C)=O + hydrogen atom, [H]", "bond_dissociation_enthalpy_ev": 4.802}
{"bond": "C-H", "radicals_formed": "C=CC(N[C]=CF)OC(C)=O + hydrogen atom, [H]", "bond_dissociation_enthalpy_ev": 4.793}
{"bond": "C-N", "radicals_formed": "C=CC([NH])OC(C)=O + [CH]=CF", "bond_dissociation_enthalpy_ev": 4.551}
{"bond": "C-O", "radicals_formed": "C=CC([O])NC=CF + acetyl radical, C[C]=O", "bond_dissociation_enthalpy_ev": 4.369}
{"bond": "C-H", "radicals_formed": "[CH2]C(=O)OC(C=C)NC=CF + hydrogen atom, [H]", "bond_dissociation_enthalpy_ev": 4.288}
{"bond": "C-C", "radicals_formed": "vinyl radical, [CH]=C + CC(=O)O[CH]NC=CF", "bond_dissociation_enthalpy_ev": 4.282}
{"bond": "C-C", "radicals_formed": "C=CC(NC=CF)O[C]=O + methyl radical, [CH3]", "bond_dissociation_enthalpy_ev": 4.065}
{"bond": "N-H", "radicals_formed": "C=CC([N]C=CF)OC(C)=O + hydrogen atom, [H]", "bond_dissociation_enthalpy_ev": 3.822}
{"bond": "C-H", "radicals_formed": "C=C[C](NC=CF)OC(C)=O + hydrogen atom, [H]", "bond_dissociation_enthalpy_ev": 3.646}
{"bond": "C-O", "radicals_formed": "C=C[CH]NC=CF + CC([O])=O", "bond_dissociation_enthalpy_ev": 3.101}
{"bond": "C-N", "radicals_formed": "C=C[CH]OC(C)=O + [NH]C=CF", "bond_dissociation_enthalpy_ev": 2.587}

## Cc1ccc(C2C=CC=CC=C2)cc1

{"bond": "C-H", "radicals_formed": "Cc1c[c]c(C2C=CC=CC=C2)cc1 + hydrogen atom, [H]", "bond_dissociation_enthalpy_ev": 4.870}
{"bond": "C-H", "radicals_formed": "Cc1[c]cc(C2C=CC=CC=C2)cc1 + hydrogen atom, [H]", "bond_dissociation_enthalpy_ev": 4.866}
{"bond": "C-H", "radicals_formed": "Cc1ccc(C2C=C[C]=CC=C2)cc1 + hydrogen atom, [H]", "bond_dissociation_enthalpy_ev": 4.724}
{"bond": "C-H", "radicals_formed": "Cc1ccc(C2[C]=CC=CC=C2)cc1 + hydrogen atom, [H]", "bond_dissociation_enthalpy_ev": 4.651}
{"bond": "C-H", "radicals_formed": "Cc1ccc(C2C=[C]C=CC=C2)cc1 + hydrogen atom, [H]", "bond_dissociation_enthalpy_ev": 4.546}
{"bond": "C-C", "radicals_formed": "methyl radical, [CH3] + [c]1ccc(C2C=CC=CC=C2)cc1", "bond_dissociation_enthalpy_ev": 4.476}
{"bond": "C-H", "radicals_formed": "[CH2]c1ccc(C2C=CC=CC=C2)cc1 + hydrogen atom, [H]", "bond_dissociation_enthalpy_ev": 3.867}
{"bond": "C-C", "radicals_formed": "Cc1cc[c]cc1 + [CH]1C=CC=CC=C1", "bond_dissociation_enthalpy_ev": 3.164}
{"bond": "C-H", "radicals_formed": "Cc1ccc([C]2C=CC=CC=C2)cc1 + hydrogen atom, [H]", "bond_dissociation_enthalpy_ev": 2.926}

## COCCC#CC1CCC1

{"bond": "C-C", "radicals_formed": "[C]#CCCOC + [CH]1CCC1", "bond_dissociation_enthalpy_ev": 5.449}
{"bond": "C-C", "radicals_formed": "[CH2]COC + [C]#CC1CCC1", "bond_dissociation_enthalpy_ev": 5.420}
{"bond": "C-H", "radicals_formed": "COCCC#CC1[CH]CC1 + hydrogen atom, [H]", "bond_dissociation_enthalpy_ev": 4.398}
{"bond": "C-H", "radicals_formed": "COCCC#CC1C[CH]C1 + hydrogen atom, [H]", "bond_dissociation_enthalpy_ev": 4.354}
{"bond": "C-H", "radicals_formed": "[CH2]OCCC#CC1CCC1 + hydrogen atom, [H]", "bond_dissociation_enthalpy_ev": 4.178}
{"bond": "C-H", "radicals_formed": "CO[CH]CC#CC1CCC1 + hydrogen atom, [H]", "bond_dissociation_enthalpy_ev": 4.167}
{"bond": "C-H", "radicals_formed": "COC[CH]C#CC1CCC1 + hydrogen atom, [H]", "bond_dissociation_enthalpy_ev": 3.873}
{"bond": "C-H", "radicals_formed": "COCCC#C[C]1CCC1 + hydrogen atom, [H]", "bond_dissociation_enthalpy_ev": 3.832}
{"bond": "C-O", "radicals_formed": "methoxy radical, C[O] + [CH2]CC#CC1CCC1", "bond_dissociation_enthalpy_ev": 3.765}
{"bond": "C-O", "radicals_formed": "methyl radical, [CH3] + [O]CCC#CC1CCC1", "bond_dissociation_enthalpy_ev": 3.621}
{"bond": "C-C", "radicals_formed": "[CH2]OC + [CH2]C#CC1CCC1", "bond_dissociation_enthalpy_ev": 3.261}

## C#CC(O)C=Cc1ccccc1

{"bond": "C-H", "radicals_formed": "[C]#CC(O)C=Cc1ccccc1 + hydrogen atom, [H]", "bond_dissociation_enthalpy_ev": 5.774}
{"bond": "C-C", "radicals_formed": "[CH]=CC(O)C#C + phenyl radical, [c]1ccccc1", "bond_dissociation_enthalpy_ev": 5.086}
{"bond": "C-H", "radicals_formed": "C#CC(O)C=Cc1cc[c]cc1 + hydrogen atom, [H]", "bond_dissociation_enthalpy_ev": 4.900}
{"bond": "C-H", "radicals_formed": "C#CC(O)C=Cc1c[c]ccc1 + hydrogen atom, [H]", "bond_dissociation_enthalpy_ev": 4.883}
{"bond": "C-H", "radicals_formed": "C#CC(O)C=Cc1[c]cccc1 + hydrogen atom, [H]", "bond_dissociation_enthalpy_ev": 4.861}
{"bond": "C-H", "radicals_formed": "C#CC(O)[C]=Cc1ccccc1 + hydrogen atom, [H]", "bond_dissociation_enthalpy_ev": 4.786}
{"bond": "O-H", "radicals_formed": "C#CC([O])C=Cc1ccccc1 + hydrogen atom, [H]", "bond_dissociation_enthalpy_ev": 4.670}
{"bond": "C-H", "radicals_formed": "C#CC(O)C=[C]c1ccccc1 + hydrogen atom, [H]", "bond_dissociation_enthalpy_ev": 4.551}
{"bond": "C-C", "radicals_formed": "[C]#C + O[CH]C=Cc1ccccc1", "bond_dissociation_enthalpy_ev": 4.329}
{"bond": "C-C", "radicals_formed": "C#C[CH]O + [CH]=Cc1ccccc1", "bond_dissociation_enthalpy_ev": 3.704}
{"bond": "C-H", "radicals_formed": "C#C[C](O)C=Cc1ccccc1 + hydrogen atom, [H]", "bond_dissociation_enthalpy_ev": 3.031}
{"bond": "C-O", "radicals_formed": "C#C[CH]C=Cc1ccccc1 + hydroxyl radical, [OH]", "bond_dissociation_enthalpy_ev": 2.946}

## O=[N+]([O-])C=Cc1cccc(-c2ccc(Cl)cc2)c1

{"bond": "C-C", "radicals_formed": "[CH]=C[N+](=O)[O-] + Clc1ccc(-c2c[c]ccc2)cc1", "bond_dissociation_enthalpy_ev": 5.196}
{"bond": "C-C", "radicals_formed": "O=[N+]([O-])C=Cc1c[c]ccc1 + Clc1cc[c]cc1", "bond_dissociation_enthalpy_ev": 5.155}
{"bond": "C-H", "radicals_formed": "O=[N+]([O-])[C]=Cc1cccc(-c2ccc(Cl)cc2)c1 + hydrogen atom, [H]", "bond_dissociation_enthalpy_ev": 5.044}
{"bond": "C-H", "radicals_formed": "O=[N+]([O-])C=Cc1cccc(-c2c[c]c(Cl)cc2)c1 + hydrogen atom, [H]", "bond_dissociation_enthalpy_ev": 4.969}
{"bond": "C-H", "radicals_formed": "O=[N+]([O-])C=Cc1c[c]cc(-c2ccc(Cl)cc2)c1 + hydrogen atom, [H]", "bond_dissociation_enthalpy_ev": 4.904}
{"bond": "C-H", "radicals_formed": "O=[N+]([O-])C=Cc1cc[c]c(-c2ccc(Cl)cc2)c1 + hydrogen atom, [H]", "bond_dissociation_enthalpy_ev": 4.901}
{"bond": "C-H", "radicals_formed": "O=[N+]([O-])C=Cc1[c]ccc(-c2ccc(Cl)cc2)c1 + hydrogen atom, [H]", "bond_dissociation_enthalpy_ev": 4.891}
{"bond": "C-H", "radicals_formed": "O=[N+]([O-])C=Cc1cccc(-c2[c]cc(Cl)cc2)c1 + hydrogen atom, [H]", "bond_dissociation_enthalpy_ev": 4.888}
{"bond": "C-H", "radicals_formed": "O=[N+]([O-])C=Cc1[c]c(-c2ccc(Cl)cc2)ccc1 + hydrogen atom, [H]", "bond_dissociation_enthalpy_ev": 4.868}
{"bond": "C-H", "radicals_formed": "O=[N+]([O-])C=[C]c1cccc(-c2ccc(Cl)cc2)c1 + hydrogen atom, [H]", "bond_dissociation_enthalpy_ev": 4.580}
{"bond": "C-Cl", "radicals_formed": "O=[N+]([O-])C=Cc1cccc(-c2cc[c]cc2)c1 + chlorine atom, [Cl]", "bond_dissociation_enthalpy_ev": 4.208}
{"bond": "C-N", "radicals_formed": "O=[N+][O-] + [CH]=Cc1cccc(-c2ccc(Cl)cc2)c1", "bond_dissociation_enthalpy_ev": 3.110}

## COc1nc([N+](=O)[O-])nnc1B(O)O

{"bond": "B-O", "radicals_formed": "COc1nc([N+](=O)[O-])nnc1[B]O + hydroxyl radical, [OH]", "bond_dissociation_enthalpy_ev": 6.598}
{"bond": "C-B", "radicals_formed": "COc1[c]nnc([N+](=O)[O-])n1 + O[B]O", "bond_dissociation_enthalpy_ev": 5.098}
{"bond": "O-H", "radicals_formed": "COc1nc([N+](=O)[O-])nnc1B([O])O + hydrogen atom, [H]", "bond_dissociation_enthalpy_ev": 5.082}
{"bond": "C-O", "radicals_formed": "methoxy radical, C[O] + O=[N+]([O-])c1n[c]c(B(O)O)nn1", "bond_dissociation_enthalpy_ev": 4.776}
{"bond": "C-H", "radicals_formed": "[CH2]Oc1nc([N+](=O)[O-])nnc1B(O)O + hydrogen atom, [H]", "bond_dissociation_enthalpy_ev": 4.374}
{"bond": "C-O", "radicals_formed": "methyl radical, [CH3] + [O]c1nc([N+](=O)[O-])nnc1B(O)O", "bond_dissociation_enthalpy_ev": 3.357}

## O=C(Cc1cn[nH]c1)n1cnnn1

{"bond": "C-H", "radicals_formed": "O=C(Cc1cn[nH]c1)n1[c]nnn1 + hydrogen atom, [H]", "bond_dissociation_enthalpy_ev": 5.298}
{"bond": "C-H", "radicals_formed": "O=C(Cc1[c][nH]nc1)n1cnnn1 + hydrogen atom, [H]", "bond_dissociation_enthalpy_ev": 5.235}
{"bond": "C-H", "radicals_formed": "O=C(Cc1[c]n[nH]c1)n1cnnn1 + hydrogen atom, [H]", "bond_dissociation_enthalpy_ev": 5.115}
{"bond": "N-H", "radicals_formed": "O=C(CC1=C[N]N=C1)n1cnnn1 + hydrogen atom, [H]", "bond_dissociation_enthalpy_ev": 4.797}
{"bond": "C-C", "radicals_formed": "[CH2]C(=O)n1cnnn1 + [c]1cn[nH]c1", "bond_dissociation_enthalpy_ev": 4.560}
{"bond": "C-N", "radicals_formed": "O=[C]Cc1cn[nH]c1 + C1=NN=N[N]1", "bond_dissociation_enthalpy_ev": 4.293}
{"bond": "C-C", "radicals_formed": "O=[C]n1cnnn1 + [CH2]c1cn[nH]c1", "bond_dissociation_enthalpy_ev": 3.668}
{"bond": "C-H", "radicals_formed": "O=C([CH]c1cn[nH]c1)n1cnnn1 + hydrogen atom, [H]", "bond_dissociation_enthalpy_ev": 3.534}